## Computed enthalpies of isomers (isolated molecules, 298.15 K)

### C11H14N2O (±3 kJ/mol)

isomer                    ΔH relative to the lowest isomer listed (kJ/mol)
CN(C)/C=C/C(=O)Cc1ccncc1  0.0
Nc1ccc(/N=C/C=C/CCO)cc1   7.9
CN(C)/N=C/C=C\Oc1ccccc1   140.4

### C15H16S2 (±3 kJ/mol)

isomer                                ΔH relative to the lowest isomer listed (kJ/mol)
Cc1ccc(CSSCc2ccccc2)cc1               0.0
c1ccc(CCSSCc2ccccc2)cc1               7.7
c1ccc2c(c1)CCC[C@@H]2SCc1ccsc1        24.7
C=C[C@@H](C[C@H](C=C)c1cccs1)c1cccs1  185.9

### C14H25BrN2S (±1.2 kJ/mol)

isomer                                               ΔH relative to the lowest isomer listed (kJ/mol)
CC[C@@]12CS[C@@]13CN(C(C)(C)C)CC[C@H]3[C@H](Br)N2    0.0
CC[C@@]12CS[C@@]13CN(C(C)(C)C)CC[C@H]3[C@@H](Br)N2   11.6
CC[C@@]12CS[C@@]13CN(C(C)(C)C)CC[C@@H]3[C@H](Br)N2   13.9
CC[C@@]12CS[C@@]13CN(C(C)(C)C)CC[C@@H]3[C@@H](Br)N2  21.0

### C9H17NO (±0.9 kJ/mol)

isomer                           ΔH relative to the lowest isomer listed (kJ/mol)
CN[C@@]12CC[C@@H](O)C[C@@H]1CC2  0.0
CN[C@@]12CC[C@H](O)C[C@@H]1CC2   5.9
CN[C@@]12CC[C@@H](O)C[C@H]1CC2   37.3
CN[C@@]12CC[C@H](O)C[C@H]1CC2    37.9

### C14H17ClO (±1.1 kJ/mol)

isomer                         ΔH relative to the lowest isomer listed (kJ/mol)
C=C(CO/C=C\c1ccc(Cl)cc1)C(C)C  0.0
C=C(CO/C=C/c1ccc(Cl)cc1)C(C)C  3.6

### C15H20F2N2O3 (±1.3 kJ/mol)

isomer                                                    ΔH relative to the lowest isomer listed (kJ/mol)
C[C@@H]1C[C@@](N)(C(=O)O)NC[C@H]1[C@H](CF)Oc1cccc(F)c1    0.0
C[C@@H]1C[C@@](N)(C(=O)O)NC[C@@H]1[C@@H](CF)Oc1cccc(F)c1  6.6
C[C@@H]1C[C@](N)(C(=O)O)NC[C@@H]1[C@@H](CF)Oc1cccc(F)c1   7.5
C[C@@H]1C[C@@](N)(C(=O)O)NC[C@@H]1[C@H](CF)Oc1cccc(F)c1   10.3

### C16H30N4O2 (±1.3 kJ/mol)

isomer                                                     ΔH relative to the lowest isomer listed (kJ/mol)
CC(C)N1CN[C@@](C#N)(C(C)(C)C)[C@@H]2CCN[C@@H](O)[C@]21CO   0.0
CC(C)N1CN[C@@](C#N)(C(C)(C)C)[C@@H]2CCN[C@@H](O)[C@@]21CO  14.3
CC(C)N1CN[C@@](C#N)(C(C)(C)C)[C@@H]2CCN[C@H](O)[C@]21CO    29.2
CC(C)N1CN[C@@](C#N)(C(C)(C)C)[C@H]2CCN[C@@H](O)[C@@]21CO   35.4

### C5H8BrN (±1.4 kJ/mol)

isomer            ΔH relative to the lowest isomer listed (kJ/mol)
CCC[C@@H](Br)C#N  0.0
CC#CC[C@@H](N)Br  104.4
C#CC[C@@H](Br)CN  138.7
C#C[C@@H](Br)CCN  152.6